## Bond lengths and angles (calculated, gas phase, atoms numbered as in the SMILES, hydrogens last)

### O=C1NC(=O)[C@H](C(F)F)[C@H]1CCO

bond	length (Å)
O1=C2	1.205
C2-N3	1.384
N3-C4	1.378
C4=O5	1.204
C4-C6	1.523
C6-C7	1.507
C7-F8	1.360
C7-F9	1.359
C6-C10	1.531
C10-C11	1.524
C11-C12	1.520
C12-O13	1.420
C10-C2	1.521
N3-H14	1.007
C6-H15	1.091
C7-H16	1.087
C10-H17	1.093
C11-H18	1.090
C11-H19	1.092
C12-H20	1.092
C12-H21	1.089
O13-H22	0.961

angle	value (degrees)
O1-C2-N3	125.0
O1-C2-C10	127.4
N3-C2-C10	107.6
C2-N3-C4	114.2
N3-C4-O5	126.1
N3-C4-C6	107.0
O5-C4-C6	126.9
C4-C6-C7	110.7
C4-C6-C10	105.2
C7-C6-C10	115.1
C6-C7-F8	109.4
C6-C7-F9	110.1
F8-C7-F9	106.9
C6-C10-C11	118.0

### O=C1NC(=O)[C@H](C(F)F)[C@H]1Cc1ccccc1

bond	length (Å)
O1=C2	1.204
C2-N3	1.386
N3-C4	1.379
C4=O5	1.204
C4-C6	1.521
C6-C7	1.506
C7-F8	1.360
C7-F9	1.359
C6-C10	1.530
C10-C11	1.534
C11-C12	1.505
C12:C13	1.396
C13:C14	1.391
C14:C15	1.390
C15:C16	1.391
C16:C17	1.391
C10-C2	1.522
C17:C12	1.397
N3-H18	1.008
C6-H19	1.092
C7-H20	1.087
C10-H21	1.093
C11-H22	1.090
C11-H23	1.090
C13-H24	1.083
C14-H25	1.081
C15-H26	1.081
C16-H27	1.081
C17-H28	1.082

angle	value (degrees)
O1-C2-N3	124.9
O1-C2-C10	127.3
N3-C2-C10	107.7
C2-N3-C4	114.5
N3-C4-O5	126.1
N3-C4-C6	106.9
O5-C4-C6	127.0
C4-C6-C7	110.7
C4-C6-C10	105.6
C7-C6-C10	115.0
C6-C7-F8	109.3
C6-C7-F9	110.1
F8-C7-F9	106.9
C6-C10-C11	116.4

### O=C1NC(=O)[C@H](C(F)F)[C@@H]1c1ccc(F)cc1

bond	length (Å)
O1=C2	1.202
C2-N3	1.383
N3-C4	1.384
C4=O5	1.201
C4-C6	1.527
C6-C7	1.518
C7-F8	1.349
C7-F9	1.363
C6-C10	1.546
C10-C11	1.505
C11:C12	1.394
C12:C13	1.390
C13:C14	1.383
C14-F15	1.341
C14:C16	1.383
C16:C17	1.390
C10-C2	1.526
C17:C11	1.395
N3-H18	1.007
C6-H19	1.088
C7-H20	1.088
C10-H21	1.094
C12-H22	1.080
C13-H23	1.080
C16-H24	1.079
C17-H25	1.083

angle	value (degrees)
O1-C2-N3	125.3
O1-C2-C10	127.9
N3-C2-C10	106.7
C2-N3-C4	114.9
N3-C4-O5	125.6
N3-C4-C6	106.7
O5-C4-C6	127.7
C4-C6-C7	109.6
C4-C6-C10	104.0
C7-C6-C10	112.9
C6-C7-F8	110.3
C6-C7-F9	109.6
F8-C7-F9	107.4
C6-C10-C11	117.3

### O=C1NC(=O)[C@H](C2CC2)[C@H]1C1CCC1

bond	length (Å)
O1=C2	1.206
C2-N3	1.384
N3-C4	1.385
C4=O5	1.204
C4-C6	1.524
C6-C7	1.506
C7-C8	1.504
C8-C9	1.505
C6-C10	1.539
C10-C11	1.518
C11-C12	1.544
C12-C13	1.544
C13-C14	1.545
C10-C2	1.519
C14-C11	1.546
C9-C7	1.497
N3-H15	1.007
C6-H16	1.094
C7-H17	1.083
C8-H18	1.079
C8-H19	1.080
C9-H20	1.079
C9-H21	1.079
C10-H22	1.093
C11-H23	1.094
C12-H24	1.086
C12-H25	1.090
C13-H26	1.089
C13-H27	1.087
C14-H28	1.089
C14-H29	1.091

angle	value (degrees)
O1-C2-N3	124.8
O1-C2-C10	127.6
N3-C2-C10	107.6
C2-N3-C4	114.7
N3-C4-O5	124.9
N3-C4-C6	107.5
O5-C4-C6	127.7
C4-C6-C7	111.1
C4-C6-C10	105.0
C7-C6-C10	114.4
C6-C7-C8	118.9
C6-C7-C9	119.5
C8-C7-C9	60.2
C7-C8-C9	59.7

### O=C1NC(=O)[C@H](C2CC2)[C@@H]1C1CCC1

bond	length (Å)
O1=C2	1.205
C2-N3	1.385
N3-C4	1.386
C4=O5	1.204
C4-C6	1.526
C6-C7	1.501
C7-C8	1.499
C8-C9	1.504
C6-C10	1.542
C10-C11	1.524
C11-C12	1.546
C12-C13	1.543
C13-C14	1.544
C10-C2	1.521
C14-C11	1.547
C9-C7	1.503
N3-H15	1.007
C6-H16	1.096
C7-H17	1.081
C8-H18	1.078
C8-H19	1.080
C9-H20	1.081
C9-H21	1.079
C10-H22	1.090
C11-H23	1.094
C12-H24	1.086
C12-H25	1.090
C13-H26	1.089
C13-H27	1.087
C14-H28	1.091
C14-H29	1.087

angle	value (degrees)
O1-C2-N3	124.8
O1-C2-C10	127.9
N3-C2-C10	107.2
C2-N3-C4	114.3
N3-C4-O5	125.0
N3-C4-C6	106.8
O5-C4-C6	128.1
C4-C6-C7	113.0
C4-C6-C10	104.0
C7-C6-C10	118.0
C6-C7-C8	118.6
C6-C7-C9	118.8
C8-C7-C9	60.1
C7-C8-C9	60.1

### O=C1NC(=O)[C@H](C2CC2)[C@H]1CO

bond	length (Å)
O1=C2	1.210
C2-N3	1.377
N3-C4	1.390
C4=O5	1.202
C4-C6	1.526
C6-C7	1.502
C7-C8	1.498
C8-C9	1.504
C6-C10	1.534
C10-C11	1.524
C11-O12	1.406
C10-C2	1.516
C9-C7	1.504
N3-H13	1.008
C6-H14	1.096
C7-H15	1.083
C8-H16	1.079
C8-H17	1.078
C9-H18	1.080
C9-H19	1.079
C10-H20	1.093
C11-H21	1.097
C11-H22	1.089
O12-H23	0.964

angle	value (degrees)
O1-C2-N3	125.1
O1-C2-C10	127.1
N3-C2-C10	107.8
C2-N3-C4	114.2
N3-C4-O5	124.7
N3-C4-C6	107.2
O5-C4-C6	128.1
C4-C6-C7	112.5
C4-C6-C10	104.6
C7-C6-C10	115.2
C6-C7-C8	119.4
C6-C7-C9	119.0
C8-C7-C9	60.1
C7-C8-C9	60.2